**Computed isomers (gas phase, 298.15 K)**

C8H13NO4 (±1 kJ/mol)

isomer	ΔH relative to the lowest isomer listed (kJ/mol)
CC(=O)O[C@@H]1CC[C@H]([N+](=O)[O-])CC1	0
CC(=O)O[C@@H]1CC[C@@H]([N+](=O)[O-])CC1	0

C11H15N5O4 (±1.3 kJ/mol)

isomer	ΔH relative to the lowest isomer listed (kJ/mol)
NC(=O)c1cnnc(OC[C@H]2CCCC[C@@H]2[N+](=O)[O-])n1	0
NC(=O)c1cnnc(OC[C@H]2CCCC[C@H]2[N+](=O)[O-])n1	10

C12H13N (±1 kJ/mol)

isomer	ΔH relative to the lowest isomer listed (kJ/mol)
CC[C@H]1C[C@@H]1c1ccc(C#N)cc1	0
CC[C@H]1C[C@H]1c1ccc(C#N)cc1	5

C13H17N3O5 (±4 kJ/mol)

isomer	ΔH relative to the lowest isomer listed (kJ/mol)
CC[C@]12OC[C@@](O)(C(=O)O)[C@H]1[C@H](Cn1cncn1)[C@H]2C=O	0
NC(=O)[C@]1(OC(=O)c2cocn2)CCCC[C@@H](/C=N/O)C1	42
C=C(N)OCN1C[C@H]([N+](=O)[O-])O[C@H]1[C@H](O)c1ccccc1	289

C9H9BrN2OS (±3 kJ/mol)

isomer	ΔH relative to the lowest isomer listed (kJ/mol)
Nc1cc(S)c2c(c1Br)C[C@H](C=O)N2	0
C#COCCc1nc(Br)cnc1SC	268

C10H10FNO (±1 kJ/mol)

isomer	ΔH relative to the lowest isomer listed (kJ/mol)
C=CC/C(=N\O)c1ccc(F)cc1	0
C=CC/C(=N/O)c1ccc(F)cc1	10

C7H9ClO2 (±0.8 kJ/mol)

isomer	ΔH relative to the lowest isomer listed (kJ/mol)
O=C(O)C/C=C/[C@H]1C[C@@H]1Cl	0
O=C(O)C/C=C/[C@H]1C[C@H]1Cl	0
O=C(O)C/C=C\[C@H]1C[C@@H]1Cl	4
O=C(O)C/C=C\[C@H]1C[C@H]1Cl	6

C11H11NO (±1 kJ/mol)

isomer	ΔH relative to the lowest isomer listed (kJ/mol)
COC/C=C/c1ccc(C#N)cc1	0
COC/C=C\c1ccc(C#N)cc1	8